**Calculated enthalpies of homolysis (isolated molecules, 298.15 K, ±2 kJ/mol)**

**COc1ccc(CC(F)C#N)cc1**

{"bond": "C-O", "radicals_formed": "[CH3] + N#CC(F)Cc1ccc([O])cc1", "enthalpy_of_homolysis_kj_per_mol": 276.7}
{"bond": "C-O", "radicals_formed": "C[O] + N#CC(F)Cc1cc[c]cc1", "enthalpy_of_homolysis_kj_per_mol": 428.5}
{"bond": "C-C", "radicals_formed": "COc1cc[c]cc1 + [CH2]C(F)C#N", "enthalpy_of_homolysis_kj_per_mol": 446.0}
{"bond": "C-C", "radicals_formed": "[CH2]c1ccc(OC)cc1 + N#C[CH]F", "enthalpy_of_homolysis_kj_per_mol": 307.3}
{"bond": "C-F", "radicals_formed": "COc1ccc(C[CH]C#N)cc1 + [F]", "enthalpy_of_homolysis_kj_per_mol": 425.7}
{"bond": "C-C", "radicals_formed": "COc1ccc(C[CH]F)cc1 + [C]#N", "enthalpy_of_homolysis_kj_per_mol": 486.1}
{"bond": "C-H", "radicals_formed": "[CH2]Oc1ccc(CC(F)C#N)cc1 + [H]", "enthalpy_of_homolysis_kj_per_mol": 409.7}
{"bond": "C-H", "radicals_formed": "COc1[c]cc(CC(F)C#N)cc1 + [H]", "enthalpy_of_homolysis_kj_per_mol": 472.4}
{"bond": "C-H", "radicals_formed": "COc1c[c]c(CC(F)C#N)cc1 + [H]", "enthalpy_of_homolysis_kj_per_mol": 471.0}
{"bond": "C-H", "radicals_formed": "COc1ccc([CH]C(F)C#N)cc1 + [H]", "enthalpy_of_homolysis_kj_per_mol": 376.5}
{"bond": "C-H", "radicals_formed": "COc1ccc(C[C](F)C#N)cc1 + [H]", "enthalpy_of_homolysis_kj_per_mol": 385.2}

**COc1ccc(CC(F)C(F)(F)F)cc1**

{"bond": "C-O", "radicals_formed": "[CH3] + [O]c1ccc(CC(F)C(F)(F)F)cc1", "enthalpy_of_homolysis_kj_per_mol": 273.2}
{"bond": "C-O", "radicals_formed": "C[O] + FC(Cc1cc[c]cc1)C(F)(F)F", "enthalpy_of_homolysis_kj_per_mol": 427.1}
{"bond": "C-C", "radicals_formed": "COc1cc[c]cc1 + [CH2]C(F)C(F)(F)F", "enthalpy_of_homolysis_kj_per_mol": 440.7}
{"bond": "C-C", "radicals_formed": "[CH2]c1ccc(OC)cc1 + F[CH]C(F)(F)F", "enthalpy_of_homolysis_kj_per_mol": 343.8}
{"bond": "C-F", "radicals_formed": "COc1ccc(C[CH]C(F)(F)F)cc1 + [F]", "enthalpy_of_homolysis_kj_per_mol": 468.3}
{"bond": "C-C", "radicals_formed": "COc1ccc(C[CH]F)cc1 + F[C](F)F", "enthalpy_of_homolysis_kj_per_mol": 409.0}
{"bond": "C-F", "radicals_formed": "COc1ccc(CC(F)[C](F)F)cc1 + [F]", "enthalpy_of_homolysis_kj_per_mol": 530.6}
{"bond": "C-H", "radicals_formed": "[CH2]Oc1ccc(CC(F)C(F)(F)F)cc1 + [H]", "enthalpy_of_homolysis_kj_per_mol": 409.3}
{"bond": "C-H", "radicals_formed": "COc1[c]cc(CC(F)C(F)(F)F)cc1 + [H]", "enthalpy_of_homolysis_kj_per_mol": 471.5}
{"bond": "C-H", "radicals_formed": "COc1c[c]c(CC(F)C(F)(F)F)cc1 + [H]", "enthalpy_of_homolysis_kj_per_mol": 470.4}
{"bond": "C-H", "radicals_formed": "COc1ccc([CH]C(F)C(F)(F)F)cc1 + [H]", "enthalpy_of_homolysis_kj_per_mol": 373.3}
{"bond": "C-H", "radicals_formed": "COc1ccc(C[C](F)C(F)(F)F)cc1 + [H]", "enthalpy_of_homolysis_kj_per_mol": 421.6}

**COc1ccc(CC(F)C2CO2)cc1**

{"bond": "C-O", "radicals_formed": "[CH3] + [O]c1ccc(CC(F)C2CO2)cc1", "enthalpy_of_homolysis_kj_per_mol": 270.2}
{"bond": "C-O", "radicals_formed": "C[O] + FC(Cc1cc[c]cc1)C1CO1", "enthalpy_of_homolysis_kj_per_mol": 426.4}
{"bond": "C-C", "radicals_formed": "COc1cc[c]cc1 + [CH2]C(F)C1CO1", "enthalpy_of_homolysis_kj_per_mol": 441.4}
{"bond": "C-C", "radicals_formed": "[CH2]c1ccc(OC)cc1 + F[CH]C1CO1", "enthalpy_of_homolysis_kj_per_mol": 328.6}
{"bond": "C-F", "radicals_formed": "COc1ccc(C[CH]C2CO2)cc1 + [F]", "enthalpy_of_homolysis_kj_per_mol": 472.2}
{"bond": "C-C", "radicals_formed": "COc1ccc(C[CH]F)cc1 + [CH]1CO1", "enthalpy_of_homolysis_kj_per_mol": 407.3}
{"bond": "C-H", "radicals_formed": "[CH2]Oc1ccc(CC(F)C2CO2)cc1 + [H]", "enthalpy_of_homolysis_kj_per_mol": 408.6}
{"bond": "C-H", "radicals_formed": "COc1[c]cc(CC(F)C2CO2)cc1 + [H]", "enthalpy_of_homolysis_kj_per_mol": 471.2}
{"bond": "C-H", "radicals_formed": "COc1c[c]c(CC(F)C2CO2)cc1 + [H]", "enthalpy_of_homolysis_kj_per_mol": 470.1}
{"bond": "C-H", "radicals_formed": "COc1ccc([CH]C(F)C2CO2)cc1 + [H]", "enthalpy_of_homolysis_kj_per_mol": 379.0}
{"bond": "C-H", "radicals_formed": "COc1ccc(C[C](F)C2CO2)cc1 + [H]", "enthalpy_of_homolysis_kj_per_mol": 407.5}
{"bond": "C-H", "radicals_formed": "COc1ccc(CC(F)[C]2CO2)cc1 + [H]", "enthalpy_of_homolysis_kj_per_mol": 431.6}
{"bond": "C-H", "radicals_formed": "COc1ccc(CC(F)C2[CH]O2)cc1 + [H]", "enthalpy_of_homolysis_kj_per_mol": 435.4}

**CP(C)C(F)C[Si](C)(C)C**

{"bond": "C-P", "radicals_formed": "[CH3] + C[P]C(F)C[Si](C)(C)C", "enthalpy_of_homolysis_kj_per_mol": 319.0}
{"bond": "C-P", "radicals_formed": "C[P]C + C[Si](C)(C)C[CH]F", "enthalpy_of_homolysis_kj_per_mol": 295.3}
{"bond": "C-F", "radicals_formed": "CP(C)[CH]C[Si](C)(C)C + [F]", "enthalpy_of_homolysis_kj_per_mol": 445.6}
{"bond": "C-C", "radicals_formed": "CP(C)[CH]F + [CH2][Si](C)(C)C", "enthalpy_of_homolysis_kj_per_mol": 362.4}
{"bond": "C-Si", "radicals_formed": "[CH2]C(F)P(C)C + C[Si](C)C", "enthalpy_of_homolysis_kj_per_mol": 380.6}
{"bond": "C-Si", "radicals_formed": "C[Si](C)CC(F)P(C)C + [CH3]", "enthalpy_of_homolysis_kj_per_mol": 388.6}
{"bond": "C-H", "radicals_formed": "[CH2]P(C)C(F)C[Si](C)(C)C + [H]", "enthalpy_of_homolysis_kj_per_mol": 412.8}
{"bond": "C-H", "radicals_formed": "CP(C)[C](F)C[Si](C)(C)C + [H]", "enthalpy_of_homolysis_kj_per_mol": 391.3}
{"bond": "C-H", "radicals_formed": "CP(C)C(F)[CH][Si](C)(C)C + [H]", "enthalpy_of_homolysis_kj_per_mol": 403.9}
{"bond": "C-H", "radicals_formed": "[CH2][Si](C)(C)CC(F)P(C)C + [H]", "enthalpy_of_homolysis_kj_per_mol": 425.0}

**CP(C)CC(F)[SiH3]**

{"bond": "C-P", "radicals_formed": "[CH3] + C[P]CC(F)[SiH3]", "enthalpy_of_homolysis_kj_per_mol": 313.3}
{"bond": "C-P", "radicals_formed": "C[P]C + [CH2]C(F)[SiH3]", "enthalpy_of_homolysis_kj_per_mol": 299.1}
{"bond": "C-C", "radicals_formed": "[CH2]P(C)C + F[CH][SiH3]", "enthalpy_of_homolysis_kj_per_mol": 336.3}
{"bond": "C-F", "radicals_formed": "CP(C)C[CH][SiH3] + [F]", "enthalpy_of_homolysis_kj_per_mol": 436.3}
{"bond": "C-Si", "radicals_formed": "CP(C)C[CH]F + [SiH3]", "enthalpy_of_homolysis_kj_per_mol": 331.8}
{"bond": "C-H", "radicals_formed": "[CH2]P(C)CC(F)[SiH3] + [H]", "enthalpy_of_homolysis_kj_per_mol": 409.2}
{"bond": "C-H", "radicals_formed": "CP(C)[CH]C(F)[SiH3] + [H]", "enthalpy_of_homolysis_kj_per_mol": 393.0}
{"bond": "C-H", "radicals_formed": "CP(C)C[C](F)[SiH3] + [H]", "enthalpy_of_homolysis_kj_per_mol": 379.5}
{"bond": "Si-H", "radicals_formed": "CP(C)CC(F)[SiH2] + [H]", "enthalpy_of_homolysis_kj_per_mol": 387.2}

**CS(=O)(=O)C(F)CCN**

{"bond": "C-S", "radicals_formed": "[CH3] + NCCC(F)[S](=O)=O", "enthalpy_of_homolysis_kj_per_mol": 303.6}
{"bond": "C-S", "radicals_formed": "C[S](=O)=O + NCC[CH]F", "enthalpy_of_homolysis_kj_per_mol": 292.8}
{"bond": "C-F", "radicals_formed": "CS(=O)(=O)[CH]CCN + [F]", "enthalpy_of_homolysis_kj_per_mol": 461.2}
{"bond": "C-C", "radicals_formed": "CS(=O)(=O)[CH]F + [CH2]CN", "enthalpy_of_homolysis_kj_per_mol": 401.9}
{"bond": "C-C", "radicals_formed": "[CH2]C(F)S(C)(=O)=O + [CH2]N", "enthalpy_of_homolysis_kj_per_mol": 354.0}
{"bond": "C-N", "radicals_formed": "[CH2]CC(F)S(C)(=O)=O + [NH2]", "enthalpy_of_homolysis_kj_per_mol": 365.5}
{"bond": "C-H", "radicals_formed": "[CH2]S(=O)(=O)C(F)CCN + [H]", "enthalpy_of_homolysis_kj_per_mol": 438.8}
{"bond": "C-H", "radicals_formed": "CS(=O)(=O)[C](F)CCN + [H]", "enthalpy_of_homolysis_kj_per_mol": 416.8}
{"bond": "C-H", "radicals_formed": "CS(=O)(=O)C(F)[CH]CN + [H]", "enthalpy_of_homolysis_kj_per_mol": 418.4}
{"bond": "C-H", "radicals_formed": "CS(=O)(=O)C(F)C[CH]N + [H]", "enthalpy_of_homolysis_kj_per_mol": 387.1}
{"bond": "N-H", "radicals_formed": "CS(=O)(=O)C(F)CC[NH] + [H]", "enthalpy_of_homolysis_kj_per_mol": 419.1}

**CS(=O)C(F)CC#N**

{"bond": "C-S", "radicals_formed": "[CH3] + N#CCC(F)[S]=O", "enthalpy_of_homolysis_kj_per_mol": 233.1}
{"bond": "C-S", "radicals_formed": "C[S]=O + N#CC[CH]F", "enthalpy_of_homolysis_kj_per_mol": 216.5}
{"bond": "C-F", "radicals_formed": "CS(=O)[CH]CC#N + [F]", "enthalpy_of_homolysis_kj_per_mol": 454.9}
{"bond": "C-C", "radicals_formed": "CS(=O)[CH]F + [CH2]C#N", "enthalpy_of_homolysis_kj_per_mol": 349.4}
{"bond": "C-C", "radicals_formed": "[CH2]C(F)S(C)=O + [C]#N", "enthalpy_of_homolysis_kj_per_mol": 490.3}
{"bond": "C-H", "radicals_formed": "[CH2]S(=O)C(F)CC#N + [H]", "enthalpy_of_homolysis_kj_per_mol": 423.2}
{"bond": "C-H", "radicals_formed": "CS(=O)[C](F)CC#N + [H]", "enthalpy_of_homolysis_kj_per_mol": 415.5}
{"bond": "C-H", "radicals_formed": "CS(=O)C(F)[CH]C#N + [H]", "enthalpy_of_homolysis_kj_per_mol": 392.6}

**CS(=O)C(F)C[N+](=O)[O-]**

{"bond": "C-S", "radicals_formed": "[CH3] + O=[S]C(F)C[N+](=O)[O-]", "enthalpy_of_homolysis_kj_per_mol": 235.3}
{"bond": "C-S", "radicals_formed": "C[S]=O + O=[N+]([O-])C[CH]F", "enthalpy_of_homolysis_kj_per_mol": 210.3}
{"bond": "C-F", "radicals_formed": "CS(=O)[CH]C[N+](=O)[O-] + [F]", "enthalpy_of_homolysis_kj_per_mol": 446.0}
{"bond": "C-C", "radicals_formed": "CS(=O)[CH]F + [CH2][N+](=O)[O-]", "enthalpy_of_homolysis_kj_per_mol": 376.4}
{"bond": "C-H", "radicals_formed": "[CH2]S(=O)C(F)C[N+](=O)[O-] + [H]", "enthalpy_of_homolysis_kj_per_mol": 427.2}
{"bond": "C-H", "radicals_formed": "CS(=O)[C](F)C[N+](=O)[O-] + [H]", "enthalpy_of_homolysis_kj_per_mol": 407.3}
{"bond": "C-H", "radicals_formed": "CS(=O)C(F)[CH][N+](=O)[O-] + [H]", "enthalpy_of_homolysis_kj_per_mol": 411.8}
{"bond": "C-N", "radicals_formed": "[CH2]C(F)S(C)=O + O=[N+][O-]", "enthalpy_of_homolysis_kj_per_mol": 239.2}